Enthalpies of isomers, calculated (gas phase, 298.15 K):

C11H10OS (±2 kJ/mol)

| isomer | ΔH relative to the lowest isomer listed (kJ/mol) |
| --- | --- |
| C#C[C@@H]1CC[C@@H](c2cccs2)C1=O | 0 |
| C#C[C@@H](C=C)O/C=C\c1cccs1 | 155 |

C14H16O2 (±3 kJ/mol)

| isomer | ΔH relative to the lowest isomer listed (kJ/mol) |
| --- | --- |
| Cc1ccc([C@@H]2CCC=C2CC(=O)O)cc1 | 0 |
| O=C(O)C[C@@H]1CCC=C1Cc1ccccc1 | 8 |
| C=CCC(=O)CCC(=O)c1ccc(C)cc1 | 85 |
| O=C(CCC(=O)C1CCC1)c1ccccc1 | 109 |
| CC(=O)Oc1cccc(/C=C/CC2CC2)c1 | 144 |
| C#CCCC(=O)C[C@@H](O)Cc1ccccc1 | 202 |
| CC(=O)C[C@@H]1C[C@@H]1/C=C\Oc1ccccc1 | 208 |
| C=C(C)/C=C/OCC(=C)Oc1ccccc1 | 262 |

C8H12O3 (±0.9 kJ/mol)

| isomer | ΔH relative to the lowest isomer listed (kJ/mol) |
| --- | --- |
| C=C[C@@H]1COC(=O)[C@H]1COC | 0 |
| C=C[C@@H]1COC(=O)[C@@H]1COC | 3 |

C7H8N2O (±1.9 kJ/mol)

| isomer | ΔH relative to the lowest isomer listed (kJ/mol) |
| --- | --- |
| CCc1cc(C#N)oc1N | 0 |
| Cc1cc(CN)oc1C#N | 9 |
| CC(C)c1cc(C#N)on1 | 92 |
| CC#Cc1cc(CN)on1 | 223 |
| C#CCc1cc(CN)on1 | 239 |